# Tautomers (calculated, isolated molecules, 298.15 K, ±0.4 kcal/mol)

{"tautomer_a": "C=Cc1ccc(O)o1", "tautomer_b": "CC=C1C=CC(=O)O1", "delta_h_a_to_b_kcal_per_mol": -16.8, "delta_g_a_to_b_kcal_per_mol": -16.8}
{"tautomer_a": "C=Cc1ccc(O)o1", "tautomer_b": "C=CC1=CCC(=O)O1", "delta_h_a_to_b_kcal_per_mol": -10.9, "delta_g_a_to_b_kcal_per_mol": -10.7}
{"tautomer_a": "CC(=O)c1ccc(S)o1", "tautomer_b": "C=C(O)C1C=CC(=S)O1", "delta_h_a_to_b_kcal_per_mol": 16.1, "delta_g_a_to_b_kcal_per_mol": 17.2}
{"tautomer_a": "CC(=O)c1ccc(S)o1", "tautomer_b": "CC(=O)C1=CCC(=S)O1", "delta_h_a_to_b_kcal_per_mol": 6.7, "delta_g_a_to_b_kcal_per_mol": 7.2}
{"tautomer_a": "CC(=O)c1ccc(S)o1", "tautomer_b": "C=C(O)C1=CCC(=S)O1", "delta_h_a_to_b_kcal_per_mol": 16.1, "delta_g_a_to_b_kcal_per_mol": 17.2}
{"tautomer_a": "CC(=O)c1ccc(S)o1", "tautomer_b": "CC(O)=C1C=CC(=S)O1", "delta_h_a_to_b_kcal_per_mol": 4.2, "delta_g_a_to_b_kcal_per_mol": 5.4}